Calculated conformers (gas phase, atoms numbered as in the SMILES, hydrogens last, machine-learned potential, ±0.1 kcal/mol)

**FC(F)[C@H]1OCC[C@H]2C[C@@H](F)CC[C@H]21**

conformer: shape | relative energy (kcal/mol)
- 1: F1-C2-C4-O5 71°; C2 on C4 equatorial; C9 on C8 equatorial; C13 on C14 axial; C7 on C8 axial; F11 on C10 axial; C4 on C14 equatorial | 0.00
- 2: F1-C2-C4-O5 180°; C2 on C4 equatorial; C9 on C8 equatorial; C13 on C14 axial; C7 on C8 axial; F11 on C10 axial; C4 on C14 equatorial | 1.42
- 3: F1-C2-C4-O5 -50°; C2 on C4 equatorial; C9 on C8 equatorial; C13 on C14 axial; C7 on C8 axial; F11 on C10 axial; C4 on C14 equatorial | 2.89
- 4: F1-C2-C4-O5 -174° | 5.65
- 5: F1-C2-C4-O5 -64° | 6.79

**CC[C@](O)(c1cnccn1)c1snnc1N**

- 1: C1-C2-C3-O4 61°; C2-C3-O4-H22 -103°; C2-C3-C5-C6 -71°; C2-C3-C11-S12 19°; N14-C15-N16-H26 -148°; hydrogen bond O4-H···N10 1.94 Å; hydrogen bond N16-H···O4 2.25 Å | 0.00
- 2: C1-C2-C3-O4 -54°; C2-C3-O4-H22 -94°; C2-C3-C5-C6 -82°; C2-C3-C11-S12 24°; N14-C15-N16-H26 -151°; hydrogen bond O4-H···N10 1.96 Å; hydrogen bond N16-H···O4 2.19 Å | 0.31
- 3: C1-C2-C3-O4 -63°; C2-C3-O4-H22 48°; C2-C3-C5-C6 120°; C2-C3-C11-S12 -129°; N14-C15-N16-H26 -14°; hydrogen bond N16-H···N10 2.18 Å | 0.71
- 4: C1-C2-C3-O4 61°; C2-C3-O4-H22 48°; C2-C3-C5-C6 124°; C2-C3-C11-S12 -128°; N14-C15-N16-H26 -15°; hydrogen bond N16-H···N10 2.17 Å | 1.11
- 5: C1-C2-C3-O4 -55°; C2-C3-O4-H22 -151°; C2-C3-C5-C6 -29°; C2-C3-C11-S12 -113°; N14-C15-N16-H26 -7°; hydrogen bond O4-H···N10 2.03 Å | 2.20

**C#Cc1cncc(C(=O)O[C@H]2CCC[C@@](NN)(OC)C2)c1**

- 1: C6-C7-C8-O9 -170°; C7-C8-O10-C11 -177°; C8-O10-C11-C12 84°; C14-C15-N16-N17 55°; C15-N16-N17-H33 -35°; O10 on C11 axial; N16 on C15 equatorial; O18 on C15 axial | 0.00
- 2: C6-C7-C8-O9 172°; C7-C8-O10-C11 171°; C8-O10-C11-C12 170°; C14-C15-N16-N17 67°; C15-N16-N17-H33 89°; O10 on C11 axial; N16 on C15 equatorial; O18 on C15 axial | 1.02
- 3: C6-C7-C8-O9 -178°; C7-C8-O10-C11 179°; C8-O10-C11-C12 160°; C14-C15-N16-N17 172°; C15-N16-N17-H33 -24° | 1.47
- 4: C6-C7-C8-O9 -178°; C7-C8-O10-C11 -179°; C8-O10-C11-C12 82°; C14-C15-N16-N17 -171°; C15-N16-N17-H33 -42°; O10 on C11 equatorial; N16 on C15 axial; O18 on C15 equatorial | 1.71
- 5: C6-C7-C8-O9 -1°; C7-C8-O10-C11 179°; C8-O10-C11-C12 77°; C14-C15-N16-N17 65°; C15-N16-N17-H33 -91° | 2.38

**O=C(CB(O)O)CC1CC1**

- 1: O1-C2-C3-B4 -47°; C2-C3-B4-O5 30°; C3-B4-O5-H13 -3°; C3-B4-O6-H14 -178°; O1-C2-C7-C8 109°; hydrogen bond O5-H···O1 1.95 Å | 0.00
- 2: O1-C2-C3-B4 19°; C2-C3-B4-O5 168°; C3-B4-O5-H13 179°; C3-B4-O6-H14 1°; O1-C2-C7-C8 -95°; hydrogen bond O6-H···O1 1.87 Å | 0.31
- 3: O1-C2-C3-B4 28°; C2-C3-B4-O5 -19°; C3-B4-O5-H13 2°; C3-B4-O6-H14 178°; O1-C2-C7-C8 107°; hydrogen bond O5-H···O1 1.88 Å | 0.33
- 4: O1-C2-C3-B4 96°; C2-C3-B4-O5 156°; C3-B4-O5-H13 176°; C3-B4-O6-H14 -177°; O1-C2-C7-C8 -122° | 7.14

**COC(=O)CC(=O)OCCc1ccccc1**

- 1: C1-O2-C3-O4 -3°; O2-C3-C5-C6 -55°; C3-C5-C6-O7 130°; C5-C6-O8-C9 175°; C6-O8-C9-C10 -174° | 0.00
- 2: C1-O2-C3-O4 -3°; O2-C3-C5-C6 -107°; C3-C5-C6-O7 -128°; C5-C6-O8-C9 -179°; C6-O8-C9-C10 83° | 0.16
- 3: C1-O2-C3-O4 -1°; O2-C3-C5-C6 -43°; C3-C5-C6-O7 120°; C5-C6-O8-C9 176°; C6-O8-C9-C10 -82° | 1.11
- 4: C1-O2-C3-O4 -4°; O2-C3-C5-C6 -80°; C3-C5-C6-O7 -5°; C5-C6-O8-C9 179°; C6-O8-C9-C10 -82° | 1.17

**C=C[C@H]1CC[C@H]2[C@H](CC[C@H]2C)C1**

- 1: C1-C2-C3-C4 -3°; C2 on C3 equatorial; C10 on C6 equatorial; C8 on C7 axial | 0.00
- 2: C1-C2-C3-C4 117° | 4.15
- 3: C1-C2-C3-C4 118° | 4.64
- 4: C1-C2-C3-C4 -125° | 4.74
- 5: C1-C2-C3-C4 -135° | 4.81